Computed positions (Å) and forces (eV/Å, ±0.009), distorted molecules. Atoms in the order of the SMILES, hydrogens last

**CO/C(COC(C)=O)=N/O**

Energy above the relaxed shape: 8.240 eV

C1: at (1.239, -0.939, -2.073); force (-7.844, 13.550, -3.371)
O2: at (0.955, -0.414, -0.812); force (-1.437, -2.238, 1.157)
C3: at (0.065, -1.212, -0.088); force (2.853, -2.008, -4.622)
C4: at (-0.234, -0.692, 1.182); force (-3.989, -3.956, 4.956)
O5: at (-0.108, 0.542, 1.498); force (5.103, 10.029, 1.877)
C6: at (-0.649, 1.615, 0.814); force (2.646, -0.441, 2.122)
C7: at (-0.125, 3.053, 1.074); force (-2.099, -3.612, -15.335)
O8: at (-1.466, 1.334, 0.070); force (-4.880, -0.655, -4.687)
N9: at (-0.197, -2.427, -0.560); force (1.282, 5.387, 1.063)
O10: at (-1.097, -2.927, 0.351); force (-0.929, -6.212, -2.709)
H11: at (1.647, 0.402, -2.530); force (-0.232, -4.220, 0.540)
H12: at (0.288, -0.976, -2.931); force (2.132, -0.224, 3.055)
H13: at (1.800, -1.630, -2.274); force (6.545, -7.455, -1.065)
H14: at (-1.322, -0.664, 1.463); force (0.064, -2.828, -0.882)
H15: at (0.333, -1.153, 2.107); force (-1.033, -0.386, -2.245)
H16: at (-0.730, 3.678, 0.508); force (-1.279, 1.226, -0.177)
H17: at (-0.119, 2.998, 1.914); force (0.744, 0.947, 17.726)
H18: at (0.753, 2.959, 0.587); force (3.446, 0.360, -0.926)
H19: at (-1.115, -3.830, -0.277); force (-1.093, 2.735, 3.523)

**ClC[C@H]1C[C@H]1c1ccccc1**

Energy above the relaxed shape: 1.106 eV

Cl1: at (2.182, 1.379, -1.956); force (-0.466, -0.071, -0.520)
C2: at (0.402, 1.057, -2.184); force (0.363, -1.525, 3.834)
C3: at (-0.335, 1.833, -1.090); force (-0.880, 1.294, -1.265)
C4: at (-1.759, 1.369, -0.706); force (-0.199, 1.216, -0.625)
C5: at (-0.656, 1.312, 0.273); force (0.432, -2.040, -0.712)
C6: at (-0.174, -0.022, 0.714); force (3.614, 1.926, -0.072)
C7: at (-0.927, -1.112, 0.724); force (2.488, -3.506, 1.455)
C8: at (-0.372, -2.371, 1.114); force (-1.346, 2.046, -0.649)
C9: at (0.918, -2.487, 1.469); force (1.405, -1.988, 1.345)
C10: at (1.739, -1.412, 1.547); force (-2.714, 3.894, -2.479)
C11: at (1.214, -0.175, 1.069); force (0.093, -0.130, 0.759)
H12: at (0.270, -0.042, -1.933); force (0.229, 1.192, -0.529)
H13: at (0.098, 1.235, -3.167); force (-0.243, 0.622, -1.377)
H14: at (-0.274, 2.951, -1.148); force (0.265, -1.232, -0.043)
H15: at (-2.483, 2.171, -0.565); force (0.083, -0.321, -0.193)
H16: at (-2.136, 0.493, -1.214); force (0.104, -0.173, 0.289)
H17: at (-0.649, 2.009, 1.040); force (-0.077, 1.371, 1.168)
H18: at (-1.900, -1.097, 0.531); force (-3.908, 0.237, -0.971)
H19: at (-1.024, -3.178, 1.169); force (-0.900, -1.397, -0.053)
H20: at (1.367, -3.411, 1.810); force (-0.465, -0.362, -0.206)
H21: at (2.745, -1.398, 1.660); force (2.826, -0.575, 0.894)
H22: at (1.911, 0.684, 1.025); force (-0.706, -0.478, -0.052)